Bond dissociation enthalpies, computed (gas phase, 298.15 K, ±0.5 kcal/mol):

CCc1ccc(CN)o1

| bond | radicals formed | bond dissociation enthalpy (kcal/mol) |
| --- | --- | --- |
| C-H | CCc1c[c]c(CN)o1 + [H] | 119.6 |
| C-H | CCc1[c]cc(CN)o1 + [H] | 119.6 |
| C-C | [CH2]C + NCc1cc[c]o1 | 111.5 |
| C-C | CCc1cc[c]o1 + [CH2]N | 104.5 |
| C-H | [CH2]Cc1ccc(CN)o1 + [H] | 102.1 |
| N-H | CCc1ccc(C[NH])o1 + [H] | 101.1 |
| C-H | C[CH]c1ccc(CN)o1 + [H] | 84.4 |
| C-H | CCc1ccc([CH]N)o1 + [H] | 79.3 |
| C-C | [CH3] + [CH2]c1ccc(CN)o1 | 74.2 |
| C-N | [CH2]c1ccc(CC)o1 + [NH2] | 69.8 |

CCc1ccc(Cl)o1

| bond | radicals formed | bond dissociation enthalpy (kcal/mol) |
| --- | --- | --- |
| C-H | CCc1c[c]c(Cl)o1 + [H] | 121.0 |
| C-H | CCc1[c]cc(Cl)o1 + [H] | 119.8 |
| C-C | [CH2]C + Clc1cc[c]o1 | 112.6 |
| C-H | [CH2]Cc1ccc(Cl)o1 + [H] | 102.3 |
| C-Cl | CCc1cc[c]o1 + [Cl] | 101.2 |
| C-H | C[CH]c1ccc(Cl)o1 + [H] | 84.1 |
| C-C | [CH3] + [CH2]c1ccc(Cl)o1 | 74.3 |

CCc1ccc(S)o1

| bond | radicals formed | bond dissociation enthalpy (kcal/mol) |
| --- | --- | --- |
| C-H | CCc1c[c]c(S)o1 + [H] | 120.1 |
| C-H | CCc1[c]cc(S)o1 + [H] | 119.7 |
| C-C | [CH2]C + Sc1cc[c]o1 | 111.6 |
| C-H | [CH2]Cc1ccc(S)o1 + [H] | 102.3 |
| C-S | CCc1cc[c]o1 + [SH] | 94.9 |
| C-H | C[CH]c1ccc(S)o1 + [H] | 84.1 |
| C-C | [CH3] + [CH2]c1ccc(S)o1 | 74.4 |
| S-H | CCc1ccc([S])o1 + [H] | 71.5 |

CN(C)c1ccc(F)o1

| bond | radicals formed | bond dissociation enthalpy (kcal/mol) |
| --- | --- | --- |
| C-F | CN(C)c1cc[c]o1 + [F] | 130.2 |
| C-H | CN(C)c1c[c]c(F)o1 + [H] | 121.4 |
| C-H | CN(C)c1[c]cc(F)o1 + [H] | 120.4 |
| C-N | C[N]C + Fc1cc[c]o1 | 104.8 |
| C-H | [CH2]N(C)c1ccc(F)o1 + [H] | 93.0 |
| C-N | [CH3] + C[N]c1ccc(F)o1 | 59.6 |

CN(C)c1ccc(S)o1

| bond | radicals formed | bond dissociation enthalpy (kcal/mol) |
| --- | --- | --- |
| C-H | CN(C)c1[c]cc(S)o1 + [H] | 120.1 |
| C-H | CN(C)c1c[c]c(S)o1 + [H] | 119.5 |
| C-N | C[N]C + Sc1cc[c]o1 | 104.6 |
| C-S | CN(C)c1cc[c]o1 + [SH] | 95.8 |
| C-H | [CH2]N(C)c1ccc(S)o1 + [H] | 91.9 |
| S-H | CN(C)c1ccc([S])o1 + [H] | 66.6 |
| C-N | [CH3] + C[N]c1ccc(S)o1 | 60.9 |

CN(C)c1ccco1

| bond | radicals formed | bond dissociation enthalpy (kcal/mol) |
| --- | --- | --- |
| C-H | CN(C)c1[c]cco1 + [H] | 120.3 |
| C-H | CN(C)c1cc[c]o1 + [H] | 120.1 |
| C-H | CN(C)c1c[c]co1 + [H] | 119.4 |
| C-N | C[N]C + [c]1ccco1 | 104.2 |
| C-H | [CH2]N(C)c1ccco1 + [H] | 92.0 |
| C-N | [CH3] + C[N]c1ccco1 | 61.3 |